**Geometry of O=Cc1cnc[nH]1, C4H4N2O, calculated (isolated molecules, Å, at the energy minimum)**

11
O=Cc1cnc[nH]1
C -1.513 0.904 0.562
N 0.210 -0.859 0.530
H 1.921 -2.014 0.003
H 0.462 1.517 -1.652
H -1.839 1.836 0.077
O -2.130 0.421 1.492
C -0.314 0.304 0.020
N 1.546 -0.250 -1.130
C 1.315 -1.146 -0.189
C 0.534 0.659 -1.006
H -0.191 -1.373 1.295

Rotational constants (GHz): 8.414, 2.095, 1.678